Tautomers, computed (gas phase, 298.15 K, ±0.5 kcal/mol)

tautomer A                 tautomer B                 ΔH (A to B) (kcal/mol)  ΔG (A to B) (kcal/mol)
NCCNC(=O)C(N)[N+](=O)[O-]  NCCNC(=O)C(N)=[N+]([O-])O  3.8                     4.3
NCCNC(=O)C(N)[N+](=O)[O-]  NCCN=C(O)C(N)[N+](=O)[O-]  11.3                    12.2
NCCNC(=O)C(N)[N+](=O)[O-]  N=C(C(O)NCCN)[N+](=O)[O-]  26.4                    27.5
NCCNC(=O)C(N)[N+](=O)[O-]  NCCNC(O)=C(N)[N+](=O)[O-]  7.7                     8.6
NCCNC(=O)C(N)c1ccc(Cl)cc1  N=C(c1ccc(Cl)cc1)C(O)NCCN  21.2                    21.2
NCCNC(=O)C(N)c1ccc(Cl)cc1  NCCN=C(O)C(N)c1ccc(Cl)cc1  12.9                    13.5
NCCNC(=O)C(N)c1ccc(Cl)cc1  NCCNC(O)=C(N)c1ccc(Cl)cc1  22.2                    22.5
NCCNC(=O)C(N)c1ccccc1      NCCN=C(O)C(N)c1ccccc1      12.3                    13.0
NCCNC(=O)C(N)c1ccccc1      NCCNC(O)=C(N)c1ccccc1      19.2                    19.5
NCCNC(=O)C(N)c1ccccc1      N=C(c1ccccc1)C(O)NCCN      21.4                    21.9
NCNC(=O)C(N)Br             N=C(Br)C(O)NCN             22.6                    23.1
NCNC(=O)C(N)Br             NCNC(O)=C(N)Br             22.6                    23.1
NCNC(=O)C(N)Br             NCN=C(O)C(N)Br             10.4                    11.3
NCNC(=O)C(N)C(=O)O         N=C(C(=O)NCN)C(O)O         22.8                    22.0
NCNC(=O)C(N)C(=O)O         NCNC(O)=C(N)C(=O)O         11.1                    10.9
NCNC(=O)C(N)C(=O)O         NCN=C(O)C(N)=C(O)O         24.4                    24.5
NCNC(=O)C(N)C(=O)O         NCNC(=O)C(N)=C(O)O         11.0                    11.0
NCNC(=O)C(N)C(F)(F)F       NCNC(O)=C(N)C(F)(F)F       19.6                    19.3
NCNC(=O)C(N)C(F)(F)F       NCN=C(O)C(N)C(F)(F)F       12.5                    12.9
NCNC(=O)C(N)C(F)(F)F       N=C(C(O)NCN)C(F)(F)F       25.2                    26.0
NCNC(=O)C(N)C(N)=O         N=C(C(N)=O)C(O)NCN         25.1                    25.4
NCNC(=O)C(N)C(N)=O         N=C(O)C(N)C(O)=NCN         30.4                    30.8
NCNC(=O)C(N)C(N)=O         N=C(C(=O)NCN)C(N)O         22.9                    22.9
NCNC(=O)C(N)C(N)=O         N=C(O)C(N)=C(O)NCN         30.2                    30.6
NCNC(=O)C(N)C1CC1          NCNC(O)=C(N)C1CC1          24.6                    25.3
NCNC(=O)C(N)C1CC1          NCNC(O)C(N)=C1CC1          36.1                    35.5
NCNC(=O)C(N)C1CC1          N=C(C1CC1)C(O)NCN          20.1                    20.4
NCNC(=O)C(N)C1CC1          NCN=C(O)C(N)C1CC1          14.4                    14.7